Reaction energies, calculated (gas phase, 298.15 K, machine-learned potential, ±3 kJ/mol):

reaction: type | heat of reaction (kJ/mol)
NC(=O)c1csc(F)n1 + ClCl = NC(=O)c1nc(F)sc1Cl + Cl: chlorination of the aromatic ring | -90
NC(=O)c1csc(F)n1 + C = Cc1csc(F)n1 + NC=O: exchange of groups with methane | 40
NC(=O)c1csc(F)n1 + O[N+](=O)[O-] = NC(=O)c1nc(F)sc1[N+](=O)[O-] + O: nitration of the aromatic ring with nitric acid | -58
NC(=O)c1csc(F)n1 + O = N + O=C(O)c1csc(F)n1: hydrolysis of the C(=O)-N bond | 22